# Computed geometry (gas phase, Å, at the energy minimum)

30
C10H16O4
C 1.42 -3.59 -1.33
H -0.54 -2.87 1.12
C -0.09 -2.63 0.16
H -1.51 -0.37 0.30
C -0.62 3.27 -0.71
H -2.67 1.46 -0.47
H -2.67 1.34 1.29
H -1.23 3.99 1.85
C -0.93 2.36 0.48
O 1.71 -1.06 0.21
H -0.85 -2.67 -0.62
O 1.26 1.45 0.39
O 0.92 -3.60 -0.07
H 0.43 3.38 1.83
C 0.49 -1.23 0.22
O 0.96 -2.91 -2.21
H 2.87 -4.61 -2.48
C -0.46 -0.15 0.31
C -0.61 3.09 1.78
C -2.40 1.98 0.45
H 3.40 -4.15 -0.84
H -3.01 2.88 0.51
C -0.03 1.15 0.39
H 1.75 0.59 0.33
C 2.57 -4.54 -1.45
H 2.30 -5.51 -1.06
H -1.24 4.16 -0.66
H -0.82 2.77 -1.66
H 0.43 3.57 -0.71
H -0.84 2.46 2.65

Structure: CC(=O)OCC(=O)/C=C(\O)C(C)(C)C